**Calculated vibrations (gas phase, harmonic)**

**COC(=O)/C(=N/c1ccc(C(N)=O)cc1)[C@]12CCC[C@@H]1CCCN2, C18H23N3O3**

Frequencies (harmonic, cm-1): 33, 35, 44, 51, 62, 90, 104, 120, 135, 138, 152, 169, 173, 211, 215, 227, 249, 255, 290, 330, 345, 362, 377, 396, 406, 416, 439, 450, 494, 510, 515, 530, 552, 586, 593, 610, 641, 649, 701, 714, 742, 764, 778, 786, 800, 806, 834, 846, 869, 872, 879, 898, 905, 917, 945, 973, 979, 995, 996, 1027, 1032, 1032, 1085, 1088, 1093, 1102, 1119, 1127, 1140, 1148, 1170, 1183, 1183, 1191, 1199, 1218, 1221, 1239, 1248, 1251, 1277, 1294, 1305, 1307, 1318, 1330, 1331, 1338, 1353, 1374, 1380, 1382, 1395, 1427, 1438, 1477, 1483, 1490, 1491, 1495, 1504, 1505, 1506, 1514, 1532, 1538, 1606, 1628, 1651, 1705, 1754, 1792, 2961, 3000, 3036, 3045, 3060, 3064, 3067, 3078, 3085, 3086, 3101, 3103, 3113, 3131, 3148, 3183, 3184, 3197, 3205, 3212, 3552, 3598, 3729
Zero-point energy: 248.6 kcal/mol
Entropy at 298.15 K (vibrations below 60 cm^-1 counted as 60): 645.1 J/(mol K)
Rotational constants (GHz): 0.461, 0.139, 0.129

**COC(=O)/C(=N\c1ccc(C(N)=O)cc1)[C@]12CCC[C@H]1CCCN2, C18H23N3O3**

Frequencies (harmonic, cm-1): 26, 31, 34, 50, 51, 70, 87, 96, 105, 122, 150, 162, 173, 186, 210, 217, 236, 260, 283, 335, 340, 364, 369, 386, 393, 417, 422, 455, 473, 491, 524, 540, 575, 591, 597, 645, 653, 660, 706, 716, 731, 757, 783, 789, 814, 833, 838, 848, 854, 870, 880, 886, 929, 934, 959, 968, 973, 999, 1007, 1024, 1034, 1052, 1062, 1082, 1091, 1098, 1127, 1136, 1138, 1148, 1152, 1177, 1182, 1195, 1196, 1220, 1227, 1240, 1252, 1266, 1293, 1308, 1311, 1318, 1326, 1331, 1338, 1348, 1367, 1374, 1378, 1381, 1397, 1399, 1440, 1475, 1483, 1488, 1494, 1496, 1497, 1504, 1510, 1517, 1520, 1541, 1612, 1628, 1654, 1696, 1754, 1780, 2971, 3017, 3031, 3044, 3052, 3062, 3066, 3068, 3076, 3085, 3093, 3099, 3106, 3129, 3150, 3182, 3186, 3195, 3200, 3213, 3515, 3600, 3732
Zero-point energy: 248.4 kcal/mol
Entropy at 298.15 K (vibrations below 60 cm^-1 counted as 60): 656.1 J/(mol K)
Rotational constants (GHz): 0.548, 0.125, 0.119

**COC(=O)/C(=N\c1ccc(C(N)=O)cc1)[C@]12CCC[C@@H]1CCCN2, C18H23N3O3**

Frequencies (harmonic, cm-1): 24, 32, 33, 52, 59, 76, 95, 103, 107, 139, 147, 162, 171, 199, 210, 216, 256, 266, 289, 338, 347, 369, 386, 391, 409, 417, 444, 463, 484, 498, 509, 534, 553, 572, 602, 612, 645, 646, 694, 716, 737, 768, 782, 794, 830, 838, 838, 847, 855, 869, 879, 891, 912, 921, 949, 970, 985, 996, 999, 1018, 1028, 1033, 1081, 1094, 1097, 1107, 1121, 1128, 1142, 1148, 1178, 1182, 1183, 1195, 1202, 1217, 1220, 1237, 1252, 1258, 1281, 1300, 1306, 1317, 1324, 1331, 1334, 1341, 1348, 1372, 1379, 1382, 1398, 1426, 1440, 1476, 1485, 1494, 1496, 1499, 1503, 1504, 1506, 1512, 1521, 1541, 1612, 1628, 1653, 1692, 1756, 1769, 2957, 2996, 3033, 3046, 3052, 3058, 3067, 3067, 3083, 3086, 3095, 3105, 3116, 3120, 3152, 3181, 3188, 3196, 3197, 3214, 3516, 3596, 3727
Zero-point energy: 248.5 kcal/mol
Entropy at 298.15 K (vibrations below 60 cm^-1 counted as 60): 651.1 J/(mol K)
Rotational constants (GHz): 0.457, 0.139, 0.132

**C=C[C@H](C#CC)OC/C=C\[Si](C)(C)C, C12H20OSi**

Frequencies (harmonic, cm-1): 11, 20, 43, 51, 72, 79, 100, 106, 133, 147, 166, 168, 178, 184, 209, 220, 224, 256, 274, 311, 337, 381, 407, 450, 512, 565, 594, 606, 634, 678, 681, 701, 705, 710, 781, 783, 823, 864, 866, 880, 945, 954, 994, 1005, 1016, 1029, 1056, 1058, 1062, 1076, 1121, 1186, 1232, 1288, 1289, 1292, 1297, 1316, 1355, 1362, 1380, 1406, 1419, 1448, 1458, 1461, 1463, 1470, 1472, 1479, 1491, 1492, 1495, 1652, 1696, 2314, 2976, 3022, 3026, 3027, 3034, 3046, 3088, 3095, 3104, 3107, 3109, 3111, 3114, 3118, 3119, 3125, 3128, 3153, 3177, 3248
Zero-point energy: 179.2 kcal/mol
Entropy at 298.15 K (vibrations below 60 cm^-1 counted as 60): 600.3 J/(mol K)
Rotational constants (GHz): 0.842, 0.337, 0.279

**CCC/C=C/c1ccncc1, C10H13N**

Frequencies (harmonic, cm-1): 17, 59, 73, 93, 161, 230, 246, 279, 319, 384, 389, 479, 540, 620, 678, 743, 750, 800, 842, 858, 879, 900, 917, 976, 994, 1003, 1008, 1034, 1071, 1091, 1107, 1122, 1153, 1228, 1244, 1258, 1267, 1296, 1325, 1337, 1347, 1372, 1395, 1418, 1445, 1486, 1501, 1508, 1516, 1532, 1600, 1645, 1708, 3017, 3034, 3037, 3059, 3080, 3111, 3119, 3137, 3144, 3169, 3173, 3190, 3202
Zero-point energy: 129.7 kcal/mol
Entropy at 298.15 K (vibrations below 60 cm^-1 counted as 60): 434.7 J/(mol K)
Rotational constants (GHz): 4.197, 0.385, 0.363

**OCc1cccnc1-c1ccccc1, C12H11NO**

Frequencies (harmonic, cm-1): 51, 80, 92, 110, 177, 232, 263, 315, 320, 350, 413, 430, 459, 546, 572, 607, 626, 633, 711, 739, 760, 804, 814, 837, 862, 939, 967, 989, 991, 1007, 1009, 1017, 1038, 1060, 1067, 1086, 1102, 1133, 1173, 1198, 1199, 1220, 1256, 1280, 1316, 1332, 1354, 1387, 1414, 1468, 1473, 1492, 1508, 1536, 1610, 1628, 1635, 1654, 3048, 3095, 3173, 3180, 3187, 3196, 3197, 3205, 3211, 3212, 3834
Zero-point energy: 127.1 kcal/mol
Entropy at 298.15 K (vibrations below 60 cm^-1 counted as 60): 443.5 J/(mol K)
Rotational constants (GHz): 1.197, 0.504, 0.384